Computed forces (±0.009 eV/Å), one bond to hydrogen stretched or pressed. Atoms in the order of the SMILES, hydrogens last

molecule,bond,relaxed length (Å),length (Å),"force on H, away from its neighbour (eV/Å)",energy above the relaxed shape (eV)
CC#C[C@H]1C[C@@H]1C(N)=O,C6–H16,1.080,0.994,3.828,0.150
C=C[C@H]1C(=O)N[C@@H]1c1ccc(C#N)cc1,N6–H20,1.007,1.108,-3.314,0.186
C[S@](=O)CS(N)(=O)=O,N6–H15,1.018,1.221,-4.532,0.574
CCN(C)/C=C/CC(=O)O,C5–H19,1.086,0.999,3.815,0.152